**Calculated tautomeric equilibria (isolated molecules, 298.15 K, from a machine-learned potential, ±1.9 kJ/mol)**

tautomer A,tautomer B,ΔH (A to B) (kJ/mol),ΔG (A to B) (kJ/mol),B at equilibrium (%)
CN(C)C1CCCCC1=O,CN(C)C1CCCC=C1O,27.8,28.9,<1
CN(C)C1CCCCC1=O,CN(C)C1=C(O)CCCC1,18.4,17.2,<1
CCC(COC)C(=O)NCS,CCC(COC)C(O)=NCS,63.7,64.2,<1
CCC(COC)C(=O)NCS,CCC(COC)=C(O)NCS,97.6,96.7,<1
C=C(OC(C)=O)C1CC1,C=C(O)OC(=C)C1CC1,104.8,107.0,<1
CC#CC1C(=O)NC(=O)C1c1ccco1,CC#CC1C(O)=NC(=O)C1c1ccco1,66.1,66.5,<1
CC#CC1C(=O)NC(=O)C1c1ccco1,CC#CC1C(O)=NC(O)=C1c1ccco1,109.8,111.2,<1
CC#CC1C(=O)NC(=O)C1c1ccco1,CC#Cc1c(O)[nH]c(O)c1-c1ccco1,84.8,83.7,<1
CC#CC1C(=O)NC(=O)C1c1ccco1,CC#CC1=C(O)NC(=O)C1c1ccco1,65.1,63.3,<1
CSCOC(=O)NCOC(C)=O,C=C(O)OCN=C(O)OCSC,196.1,201.4,<1
CSCOC(=O)NCOC(C)=O,C=C(O)OCNC(=O)OCSC,118.0,118.9,<1
CSCOC(=O)NCOC(C)=O,CSCOC(O)=NCOC(C)=O,88.4,91.4,<1
O=C(O)CC=NC(=O)CCl,O=C(O)C=CNC(=O)CCl,-71.0,-66.0,>99
O=C(O)CC=NC(=O)CCl,O=C(O)C=CN=C(O)CCl,10.7,13.7,<1
O=C(O)CC=NC(=O)CCl,OC(O)=CC=NC(O)=CCl,59.2,67.3,<1
O=C(O)CC=NC(=O)CCl,O=C(O)CC=NC(O)=CCl,36.1,39.6,<1
CC(C)(C[N+](=O)[O-])[N+](=O)[O-],CC(C)(C=[N+]([O-])O)[N+](=O)[O-],59.1,59.6,<1
C1CCc2n[nH]nc2C1,C1CCc2[nH]nnc2C1,16.5,14.6,<1
NCNC(=O)CC(=O)OO,NCNC(O)=CC(=O)OO,30.5,32.7,<1
NCNC(=O)CC(=O)OO,NCN=C(O)C=C(O)OO,102.9,105.4,<1
NCNC(=O)CC(=O)OO,NCN=C(O)CC(=O)OO,53.2,54.6,<1
NCNC(=O)CC(=O)OO,NCNC(=O)C=C(O)OO,60.8,59.4,<1
CC(=O)Nc1cc2ccc(C(C)(C)C)cc2o1,C=C(O)Nc1cc2ccc(C(C)(C)C)cc2o1,100.3,101.9,<1
CC(=O)Nc1cc2ccc(C(C)(C)C)cc2o1,C=C(O)N=C1Cc2ccc(C(C)(C)C)cc2O1,103.1,106.0,<1
CC(=O)Nc1cc2ccc(C(C)(C)C)cc2o1,CC(=O)N=C1Cc2ccc(C(C)(C)C)cc2O1,29.3,31.2,<1
CC(=O)Nc1cc2ccc(C(C)(C)C)cc2o1,CC(O)=Nc1cc2ccc(C(C)(C)C)cc2o1,30.4,33.4,<1
[N-]=[N+]=Cc1ccc(S)cc1,[N-]=[NH+]C=C1C=CC(=S)C=C1,202.0,206.2,<1
[N-]=[N+]=Cc1ccc(S)cc1,[N-]=[N+]=CC1=CCC(=S)C=C1,105.6,107.5,<1